Relaxed molecules, calculated positions (Å). Atoms in the order of the SMILES, hydrogens last

{"atoms": ["O", "C", "C", "C", "N", "O", "C", "F", "F", "F", "H", "H", "H", "H"],
 "positions": [[-2.159, 0.965, 3.088], [-1.079, 0.615, 2.366], [-1.046, 0.396, 1.043], [0.188, 0.025, 0.4], [0.203, -0.182, -0.862], [1.529, -0.531, -1.244], [1.554, -0.753, -2.585], [1.215, 0.321, -3.285], [0.754, -1.746, -2.951], [2.801, -1.079, -2.882], [-2.924, 1.038, 2.511], [-0.198, 0.523, 2.986], [-1.932, 0.49, 0.429], [1.096, -0.078, 0.988]]}

SMILES: O/C=C/C=N/OC(F)(F)F

---

{"atoms": ["C", "C", "C", "N", "C", "C", "C", "F", "N", "C", "C", "O", "H", "H", "H", "H", "H", "H", "H", "H", "H", "H", "H", "H", "H"],
 "positions": [[-2.073, -1.994, -1.638], [-1.76, -1.684, -0.383], [-1.109, -0.405, 0.063], [-0.098, -0.721, 1.052], [0.484, 0.338, 1.731], [1.681, 0.293, 2.335], [2.534, -0.926, 2.328], [2.752, -1.386, 1.014], [-0.607, 0.364, -1.058], [-0.698, 1.724, -1.099], [-0.018, 2.376, -2.278], [-1.32, 2.366, -0.271], [-2.548, -2.936, -1.87], [-1.881, -1.316, -2.457], [-1.979, -2.375, 0.421], [-1.846, 0.239, 0.545], [0.562, -1.42, 0.741], [-0.117, 1.237, 1.757], [2.032, 1.17, 2.855], [2.067, -1.76, 2.854], [3.513, -0.735, 2.76], [0.034, -0.089, -1.687], [-0.736, 2.462, -3.093], [0.839, 1.806, -2.631], [0.294, 3.374, -1.989]]}

SMILES: C=C[C@@H](N/C=C\CF)NC(C)=O

---

{"atoms": ["O", "N", "O", "O", "C", "C", "C", "C", "O", "C", "O", "H", "H", "H", "H", "H", "H", "H", "H", "H"],
 "positions": [[-1.673, 2.707, -1.672], [-0.541, 2.636, -1.274], [0.417, 3.292, -1.57], [-0.247, 1.664, -0.292], [-1.284, 0.659, -0.145], [-0.841, -0.187, 1.03], [0.105, -1.21, 0.384], [1.564, -0.88, 0.616], [1.815, -1.006, 2.008], [-0.252, -1.134, -1.11], [-1.315, -0.177, -1.243], [-2.243, 1.157, -0.057], [-1.721, -0.672, 1.444], [-0.361, 0.392, 1.815], [-0.083, -2.206, 0.782], [2.192, -1.572, 0.047], [1.77, 0.137, 0.27], [2.713, -0.723, 2.186], [0.603, -0.803, -1.704], [-0.62, -2.071, -1.516]]}

SMILES: O=[N+]([O-])O[C@@H]1C[C@H](CO)CO1

---

{"atoms": ["C", "P", "C", "C", "C", "C", "N", "H", "H", "H", "H", "H", "H", "H", "H", "H", "H"],
 "positions": [[-2.331, 0.392, 0.443], [-1.058, -0.893, 0.119], [-1.331, -1.097, -1.687], [0.405, 0.181, 0.056], [1.515, -0.068, 0.766], [2.694, 0.798, 0.719], [3.784, 0.63, 1.363], [-2.247, 1.235, -0.245], [-2.235, 0.754, 1.465], [-3.32, -0.054, 0.333], [-1.316, -0.141, -2.214], [-2.298, -1.573, -1.847], [-0.561, -1.745, -2.104], [0.382, 1.065, -0.582], [1.568, -0.94, 1.41], [2.624, 1.669, 0.069], [3.725, -0.215, 1.934]]}

SMILES: CP(C)/C=C/C=N